Reaction enthalpies from bond strengths, computed (isolated molecules, 298.15 K, bond dissociation enthalpies in kJ/mol, ±2 kJ/mol):

C[Si](C)(CC=NO)c1ncncn1 + O → OC=NO + C[Si](C)(C)c1ncncn1; broken C-C in C[Si](C)(CC=NO)c1ncncn1 410.3, O-H in O 496.4; formed C-O in OC=NO 466.2, C-H in C[Si](C)(C)c1ncncn1 424.6; ΔH 906.7 - 890.8 = 15.9 kJ/mol

C[Si](C)(CCCO)c1ccccc1 + ClCl → OCCCl + C[Si](C)(CCl)c1ccccc1; broken C-C in C[Si](C)(CCCO)c1ccccc1 366.5, Cl-Cl in ClCl 242.0; formed C-Cl in OCCCl 360.0, C-Cl in C[Si](C)(CCl)c1ccccc1 343.4; ΔH 608.5 - 703.4 = -94.9 kJ/mol

C[Si](C)(CCN)C1CC1 + C → C[Si](C)(C)CCN + C1CC1; broken Si-C in C[Si](C)(CCN)C1CC1 416.5, C-H in C 438.0; formed Si-C in C[Si](C)(C)CCN 387.2, C-H in C1CC1 454.7; ΔH 854.5 - 841.9 = 12.6 kJ/mol